Distorted molecules: calculated positions (Å) and forces (eV/Å, ±0.009); atoms in the order of the SMILES, hydrogens last

CO/C=C\[C@@H]1C[C@@H]1[C@H]1CO1

Energy above the relaxed shape: 2.71 eV

atom x y z Fx Fy Fz
C1 2.60 -2.71 0.63 -1.19 -1.33 1.04
O2 1.91 -1.57 0.35 1.27 2.46 -0.02
C3 0.61 -1.56 0.52 3.18 -11.97 -0.19
C4 -0.18 -0.65 0.52 -6.66 10.93 1.33
C5 0.21 0.82 0.61 3.65 -2.25 -2.13
C6 -0.41 1.94 1.25 -7.49 -3.53 -0.75
C7 -0.41 1.89 -0.24 1.95 2.83 -1.95
C8 -1.59 1.77 -1.18 0.58 1.44 2.91
C9 -1.85 0.61 -1.89 1.54 -3.69 -6.55
O10 -2.61 0.79 -0.82 -1.26 -0.05 2.60
H11 3.59 -2.51 0.44 2.41 0.53 -0.29
H12 2.31 -3.46 -0.06 -0.38 -1.09 -0.45
H13 2.51 -3.09 1.67 -0.20 0.32 -0.36
H14 0.13 -2.66 0.55 1.14 2.06 -0.05
H15 -1.24 -0.70 0.63 -0.57 -1.06 -0.09
H16 1.32 0.85 0.57 -0.89 0.32 0.07
H17 -1.54 1.61 1.53 2.60 1.04 0.09
H18 0.03 2.57 1.88 1.91 2.70 2.14
H19 0.32 2.69 -0.68 -1.10 -1.79 0.55
H20 -2.08 2.65 -1.48 0.01 1.05 -0.30
H21 -2.36 0.65 -2.93 0.70 0.11 1.75
H22 -1.05 -0.22 -1.95 -1.19 0.96 0.66

Bond to hydrogen, length, relaxed length, force on H away from its neighbour:
C1–H11 1.03 1.09 2.48
C1–H12 1.06 1.09 1.17
C1–H13 1.11 1.10 -0.43
C3–H14 1.20 1.08 -2.34
C4–H15 1.07 1.08 0.61
C5–H16 1.11 1.08 -0.88
C6–H17 1.21 1.08 -2.69
C6–H18 0.99 1.08 3.91
C7–H19 1.17 1.09 -2.12
C8–H20 1.05 1.08 0.96
C9–H21 1.16 1.08 -1.87
C9–H22 1.15 1.09 -1.55

CCNC(=O)[C@@H](N)N(C)C

Energy above the relaxed shape: 0.46 eV

atom x y z Fx Fy Fz
C1 1.05 -1.24 2.84 0.00 0.02 0.01
C2 0.94 0.26 2.60 0.04 0.00 0.00
N3 0.34 0.57 1.32 0.03 0.00 0.13
C4 1.04 0.49 0.17 0.59 0.24 0.00
O5 2.23 0.23 0.12 0.08 -0.06 0.07
C6 0.22 0.81 -1.09 1.51 -0.24 0.60
N7 0.94 0.34 -2.25 -0.04 0.01 -0.06
N8 -1.05 0.24 -0.84 -4.24 2.59 -3.34
C9 -1.16 -1.17 -0.99 0.85 -1.28 0.56
C10 -2.01 0.84 -1.96 0.86 -0.53 1.49
H11 1.66 -1.70 2.06 0.00 -0.01 -0.01
H12 0.06 -1.71 2.82 -0.01 0.00 0.00
H13 1.51 -1.44 3.80 0.00 0.00 0.01
H14 0.33 0.73 3.37 0.00 0.00 -0.01
H15 1.93 0.71 2.62 0.01 -0.01 0.00
H16 -0.66 0.64 1.21 0.04 -0.02 0.00
H17 0.11 1.91 -1.10 -0.18 -0.13 0.00
H18 1.88 0.09 -1.97 0.00 0.01 0.02
H19 1.00 1.04 -2.97 0.00 0.01 -0.01
H20 -0.50 -1.58 -0.23 0.00 -0.61 -0.03
H21 -0.84 -1.55 -1.97 0.02 0.09 -0.04
H22 -2.18 -1.50 -0.79 0.00 0.17 0.03
H23 -2.01 1.93 -1.90 0.12 -0.06 0.14
H24 -1.71 0.54 -2.98 0.20 -0.11 0.29
H25 -3.03 0.49 -1.79 0.12 -0.08 0.15

Bond to hydrogen, length, relaxed length, force on H away from its neighbour:
C1–H11 1.09 1.09 0.01
C1–H12 1.10 1.10 0.01
C1–H13 1.08 1.08 0.01
C2–H14 1.09 1.09 -0.01
C2–H15 1.09 1.09 0.00
N3–H16 1.01 1.01 -0.04
C6–H17 1.11 1.11 -0.11
N7–H18 1.01 1.01 0.00
N7–H19 1.01 1.01 0.01
C9–H20 1.09 1.09 0.21
C9–H21 1.10 1.10 0.01
C9–H22 1.09 1.09 -0.05
C10–H23 1.09 1.09 -0.05
C10–H24 1.10 1.10 -0.18
C10–H25 1.09 1.09 -0.06